Proton affinities, computed (gas phase, 298.15 K, machine-learned potential, ±0.5 kcal/mol)

**CBC(N)=O**

ion formed: atom, proton affinity (kcal/mol)
CBC(N)=[OH+]: O, 208.8

**CCCCC(Br)SC**

CCCCC(Br)[SH+]C: S, 196.8

**COCC(O)C(C)O**

C[OH+]CC(O)C(C)O: O, 208.2
COCC(O)C(C)[OH2+]: O, 208.1
COCC([OH2+])C(C)O: O, 203.5

**COC1C(=O)NC1C=O**

COC1C(=[OH+])NC1C=O: O, 199.9
C[OH+]C1C(=O)NC1C=O: O, 193.6

**COCn1cccc1**

C[OH+]Cn1cccc1: O, 192.4